Calculated positions (nm), relaxed molecules. Atoms in no particular order

atom x y z
C1 -0.0791 -0.1200 -0.0077
F2 -0.2423 0.0825 0.1397
C3 0.2636 0.1736 0.0492
C4 0.1136 0.0312 -0.0580
N5 -0.1699 -0.3601 -0.0670
H6 0.0061 -0.0884 -0.2016
H7 0.1981 0.3708 -0.0226
S8 0.0647 0.1874 -0.1106
C9 0.1880 0.2636 -0.0201
H10 0.3465 0.2012 0.1123
C11 -0.2789 0.0050 0.0378
C12 0.2208 0.0397 0.0273
O13 -0.0480 -0.1159 0.1262
C14 -0.1335 -0.2547 -0.0368
H15 0.1085 -0.1785 -0.0897
C16 0.0416 -0.0931 -0.0988
F17 -0.3705 0.0701 -0.0318
O18 -0.1756 -0.0209 -0.0460
H19 0.0120 -0.0411 0.1396
F20 -0.3334 -0.1051 0.0879
H21 0.2682 -0.0472 0.0705

Bonds of each atom but hydrogen, with their lengths:
C1: O13 0.1375, C14 0.1482, C16 0.1536, O18 0.1435
F2: C11 0.1332
C3: C9 0.1364, H10 0.1078, C12 0.1423
C4: S8 0.1719, C12 0.1373, C16 0.1493
N5: C14 0.1155
S8: C4 0.1719, C9 0.1709
C9: C3 0.1364, H7 0.1077, S8 0.1709
C11: F2 0.1332, F17 0.1322, O18 0.1355, F20 0.1327
C12: C3 0.1423, C4 0.1373, H21 0.1080
O13: C1 0.1375, H19 0.0968
C14: C1 0.1482, N5 0.1155
C16: C1 0.1536, C4 0.1493, H6 0.1089, H15 0.1089
F17: C11 0.1322
O18: C1 0.1435, C11 0.1355
F20: C11 0.1327

Triple bond: N5#C14
Aromatic bonds: C3:C9, C3:C12, C4:S8, C4:C12, S8:C9

SMILES: N#C[C@@](O)(Cc1cccs1)OC(F)(F)F

Atoms in the order of the SMILES: N5, C14, C1, O13, C16, C4, C12, C3, C9, S8, O18, C11, F2, F17, F20

atom x y z
H1 -0.4984 0.1225 -0.1703
H2 -0.1566 -0.1165 -0.0374
H3 -0.1175 -0.0746 -0.2786
C4 0.0276 0.0423 0.1477
C5 0.1339 0.0469 0.2373
C6 -0.3937 0.1118 -0.1568
H7 0.1565 -0.1728 -0.0791
C8 -0.0801 -0.0438 -0.0616
C9 0.0347 -0.0369 0.0331
H10 0.3455 -0.1657 0.0801
C11 0.1502 -0.1115 0.0099
C12 -0.2747 0.0999 -0.1414
C13 0.2565 -0.1074 0.0994
H14 0.3312 -0.0244 0.2828
H15 0.0406 0.0088 -0.2395
H16 -0.0615 0.1008 0.1660
C17 0.2486 -0.0281 0.2133
C18 -0.0590 -0.0182 -0.2076
H19 0.1272 0.1091 0.3254
H20 -0.0783 0.1738 -0.0993
C21 -0.1329 0.0837 -0.1236

Bonds of each atom but hydrogen, with their lengths:
C4: C5 0.1391, C9 0.1395, H16 0.1081
C5: C4 0.1391, C17 0.1391, H19 0.1081
C6: H1 0.1061, C12 0.1206
C8: H2 0.1083, C9 0.1490, C18 0.1497, C21 0.1513
C9: C4 0.1395, C8 0.1490, C11 0.1394
C11: H7 0.1083, C9 0.1394, C13 0.1390
C12: C6 0.1206, C21 0.1438
C13: H10 0.1081, C11 0.1390, C17 0.1390
C17: C5 0.1391, C13 0.1390, H14 0.1080
C18: H3 0.1079, C8 0.1497, H15 0.1080, C21 0.1513
C21: C8 0.1513, C12 0.1438, C18 0.1513, H20 0.1081

Triple bond: C6#C12
Aromatic bonds: C4:C5, C4:C9, C5:C17, C9:C11, C11:C13, C13:C17

SMILES: C#C[C@@H]1C[C@H]1c1ccccc1

Atoms in the order of the SMILES: C6, C12, C21, C18, C8, C9, C4, C5, C17, C13, C11